Effects of one substituent (calculated, isolated molecules, 298.15 K, ±0.5 kcal/mol)

**Bond dissociation enthalpy**

substituent: molecule, product, bond dissociation enthalpy (kcal/mol)
ethynyl: C#CCS(=O)(=O)NCC, C#C[CH2] + CCN[S](=O)=O, 60.7
cyano: CCNS(=O)(=O)CC#N, CCN[S](=O)=O + [CH2]C#N, 62.3
phenyl: CCNS(=O)(=O)Cc1ccccc1, CCN[S](=O)=O + [CH2]c1ccccc1, 63.3
dimethylamino: CCNS(=O)(=O)CN(C)C, CCN[S](=O)=O + [CH2]N(C)C, 65.3
bromo: CCNS(=O)(=O)CBr, CCN[S](=O)=O + [CH2]Br, 69.8
fluoro: CCNS(=O)(=O)CF, CCN[S](=O)=O + [CH2]F, 70.0
methylsulfonyl: CCNS(=O)(=O)CS(C)(=O)=O, CCN[S](=O)=O + [CH2]S(C)(=O)=O, 75.4
aminomethyl: CCNS(=O)(=O)CCN, CCN[S](=O)=O + [CH2]CN, 76.0

substituent: molecule, product, bond dissociation enthalpy (kcal/mol)
cyano: C#CCNS(=O)(=O)c1cccc(C#N)c1, C#CC[N]S(=O)(=O)c1cccc(C#N)c1 + [H], 101.9
acetamido: C#CCNS(=O)(=O)c1cccc(NC(C)=O)c1, C#CC[N]S(=O)(=O)c1cccc(NC(C)=O)c1 + [H], 102.5
methyl: C#CCNS(=O)(=O)c1cccc(C)c1, C#CC[N]S(=O)(=O)c1cccc(C)c1 + [H], 102.6
tert-butyl: C#CCNS(=O)(=O)c1cccc(C(C)(C)C)c1, C#CC[N]S(=O)(=O)c1cccc(C(C)(C)C)c1 + [H], 102.8
fluoro: C#CCNS(=O)(=O)c1cccc(F)c1, C#CC[N]S(=O)(=O)c1cccc(F)c1 + [H], 102.9
mercapto: C#CCNS(=O)(=O)c1cccc(S)c1, C#CC[N]S(=O)(=O)c1cccc(S)c1 + [H], 103.0
formyl: C#CCNS(=O)(=O)c1cccc(C=O)c1, C#CC[N]S(=O)(=O)c1cccc(C=O)c1 + [H], 103.0
acetyl: C#CCNS(=O)(=O)c1cccc(C(C)=O)c1, C#CC[N]S(=O)(=O)c1cccc(C(C)=O)c1 + [H], 103.9

**Deprotonation enthalpy**

substituent: molecule, product, deprotonation enthalpy (kcal/mol)
methylsulfonyl: C=CC(O)CS(C)(=O)=O, C=CC([O-])CS(C)(=O)=O, 352.7
fluoromethyl: C=CC(O)CCF, C=CC([O-])CCF, 365.4
ethynyl: C#CCC(O)C=C, C#CCC([O-])C=C, 366.1
phenyl: C=CC(O)Cc1ccccc1, C=CC([O-])Cc1ccccc1, 366.3
methoxy: C=CC(O)COC, C=CC([O-])COC, 370.9
methyl: C=CC(O)CC, C=CC([O-])CC, 371.3
H: C=CC(C)O, C=CC(C)[O-], 373.2